Bond strengths (computed, gas phase, 298.15 K, machine-learned potential, ±0.5 kcal/mol)

**Cc1cnnc(N)c1**

bond  radicals formed                         bond dissociation enthalpy (kcal/mol)
C-C   methyl radical ([CH3]) + Nc1c[c]cnn1    103.1
C-N   Cc1c[c]nnc1 + amino radical ([NH2])     105.9
C-H   [CH2]c1cnnc(N)c1 + hydrogen atom ([H])  90.9
C-H   Cc1[c]nnc(N)c1 + hydrogen atom ([H])    108.8
N-H   Cc1cnnc([NH])c1 + hydrogen atom ([H])   96.1
C-H   Cc1[c]c(N)nnc1 + hydrogen atom ([H])    110.8

**ON=CC(NC1NCCCCCO1)c1ccccc1**

bond  radicals formed                                        bond dissociation enthalpy (kcal/mol)
N-O   hydroxyl radical ([OH]) + [N]=CC(NC1NCCCCCO1)c1ccccc1  61.6
C-C   [CH]=NO + [CH](NC1NCCCCCO1)c1ccccc1                    81.9
C-N   ON=C[CH]c1ccccc1 + [NH]C1NCCCCCO1                      67.4
C-N   [NH]C(C=NO)c1ccccc1 + [CH]1NCCCCCO1                    88.8
C-C   ON=C[CH]NC1NCCCCCO1 + phenyl radical ([c]1ccccc1)      80.3
O-H   [O]N=CC(NC1NCCCCCO1)c1ccccc1 + hydrogen atom ([H])     85.6
C-H   ON=[C]C(NC1NCCCCCO1)c1ccccc1 + hydrogen atom ([H])     105.9
C-H   ON=C[C](NC1NCCCCCO1)c1ccccc1 + hydrogen atom ([H])     72.8
N-H   ON=CC([N]C1NCCCCCO1)c1ccccc1 + hydrogen atom ([H])     101.9
C-H   ON=CC(N[C]1NCCCCCO1)c1ccccc1 + hydrogen atom ([H])     93.7
N-H   ON=CC(NC1[N]CCCCCO1)c1ccccc1 + hydrogen atom ([H])     100.4
C-H   ON=CC(NC1N[CH]CCCCO1)c1ccccc1 + hydrogen atom ([H])    92.7
C-H   ON=CC(NC1NC[CH]CCCO1)c1ccccc1 + hydrogen atom ([H])    96.6
C-H   ON=CC(NC1NCC[CH]CCO1)c1ccccc1 + hydrogen atom ([H])    97.5
C-H   ON=CC(NC1NCCC[CH]CO1)c1ccccc1 + hydrogen atom ([H])    99.4
C-H   ON=CC(NC1NCCCC[CH]O1)c1ccccc1 + hydrogen atom ([H])    96.9
C-H   ON=CC(NC1NCCCCCO1)c1[c]cccc1 + hydrogen atom ([H])     113.7
C-H   ON=CC(NC1NCCCCCO1)c1c[c]ccc1 + hydrogen atom ([H])     112.4
C-H   ON=CC(NC1NCCCCCO1)c1cc[c]cc1 + hydrogen atom ([H])     112.8

**C=CCN=C(CNC(C)=O)OC**

bond  radicals formed                                bond dissociation enthalpy (kcal/mol)
C-C   vinyl radical ([CH]=C) + [CH2]N=C(CNC(C)=O)OC  90.2
C-N   allyl radical ([CH2]C=C) + COC(=[N])CNC(C)=O   66.3
C-C   C=CCN=[C]OC + [CH2]NC(C)=O                     87.2
C-N   [CH2]C(=NCC=C)OC + CC([NH])=O                  88.5
C-N   C=CCN=C(C[NH])OC + acetyl radical (C[C]=O)     97.4
C-C   C=CCN=C(CN[C]=O)OC + methyl radical ([CH3])    89.4
C-O   C=CCN=[C]CNC(C)=O + methoxy radical (C[O])     95.8
C-O   C=CCN=C([O])CNC(C)=O + methyl radical ([CH3])  71.2
C-H   [CH]=CCN=C(CNC(C)=O)OC + hydrogen atom ([H])   111.1
C-H   C=[C]CN=C(CNC(C)=O)OC + hydrogen atom ([H])    109.2
C-H   C=C[CH]N=C(CNC(C)=O)OC + hydrogen atom ([H])   80.9
C-H   C=CCN=C([CH]NC(C)=O)OC + hydrogen atom ([H])   84.4
N-H   C=CCN=C(C[N]C(C)=O)OC + hydrogen atom ([H])    108.7
C-H   [CH2]C(=O)NCC(=NCC=C)OC + hydrogen atom ([H])  98.8
C-H   [CH2]OC(CNC(C)=O)=NCC=C + hydrogen atom ([H])  98.8

**NC(=O)CC(=O)C=C(O)c1ccc(N)cc1**

bond  radicals formed                                         bond dissociation enthalpy (kcal/mol)
C-N   amino radical ([NH2]) + Nc1ccc(C(O)=CC(=O)C[C]=O)cc1    101.8
C-C   N[C]=O + [CH2]C(=O)C=C(O)c1ccc(N)cc1                    82.6
C-C   [CH2]C(N)=O + Nc1ccc(C(O)=C[C]=O)cc1                    86.6
C-C   NC(=O)C[C]=O + [CH]=C(O)c1ccc(N)cc1                     113.5
C-O   NC(=O)CC(=O)C=[C]c1ccc(N)cc1 + hydroxyl radical ([OH])  114.2
C-C   NC(=O)CC(=O)C=[C]O + Nc1cc[c]cc1                        121.0
C-N   NC(=O)CC(=O)C=C(O)c1cc[c]cc1 + amino radical ([NH2])    106.3
N-H   [NH]C(=O)CC(=O)C=C(O)c1ccc(N)cc1 + hydrogen atom ([H])  114.3
C-H   NC(=O)[CH]C(=O)C=C(O)c1ccc(N)cc1 + hydrogen atom ([H])  90.0
C-H   NC(=O)CC(=O)[C]=C(O)c1ccc(N)cc1 + hydrogen atom ([H])   116.0
O-H   NC(=O)CC(=O)C=C([O])c1ccc(N)cc1 + hydrogen atom ([H])   96.4
C-H   NC(=O)CC(=O)C=C(O)c1[c]cc(N)cc1 + hydrogen atom ([H])   112.0
C-H   NC(=O)CC(=O)C=C(O)c1c[c]c(N)cc1 + hydrogen atom ([H])   113.6
N-H   [NH]c1ccc(C(O)=CC(=O)CC(N)=O)cc1 + hydrogen atom ([H])  91.8

**CSC(C)CC=O**

bond  radicals formed                        bond dissociation enthalpy (kcal/mol)
C-S   methyl radical ([CH3]) + CC([S])CC=O   73.8
C-S   C[S] + C[CH]CC=O                       71.4
C-C   CS[CH]CC=O + methyl radical ([CH3])    82.1
C-C   C[CH]SC + [CH2]C=O                     75.2
C-C   [CH2]C(C)SC + formyl radical ([CH]=O)  82.3
C-H   [CH2]SC(C)CC=O + hydrogen atom ([H])   93.1
C-H   CS[C](C)CC=O + hydrogen atom ([H])     91.5
C-H   [CH2]C(CC=O)SC + hydrogen atom ([H])   101.0
C-H   CSC(C)[CH]C=O + hydrogen atom ([H])    88.4
C-H   CSC(C)C[C]=O + hydrogen atom ([H])     88.9

**C1CN(C2CC2)CCN1**

bond  radicals formed                           bond dissociation enthalpy (kcal/mol)
C-N   C1CNCC[N]1 + [CH]1CC1                     91.2
C-H   [CH]1CN(C2CC2)CCN1 + hydrogen atom ([H])  93.0
C-H   [CH]1CNCCN1C1CC1 + hydrogen atom ([H])    93.1
C-H   C1CN([C]2CC2)CCN1 + hydrogen atom ([H])   99.6
C-H   [CH]1CC1N1CCNCC1 + hydrogen atom ([H])    109.8
N-H   C1CN(C2CC2)CC[N]1 + hydrogen atom ([H])   95.3